Calculated geometry (gas phase, Å, at the energy minimum)

15
C6H5NO3
H -2.558 1.510 -1.733
O -1.014 0.876 -0.519
O 2.214 1.384 3.219
C 1.004 0.630 1.455
N 2.046 0.449 2.444
H -2.262 -0.915 -2.953
C -1.707 -0.518 -2.123
H 0.506 1.580 1.533
C 0.752 -0.339 0.571
C -1.885 0.696 -1.543
C -0.645 -1.142 -1.406
C -0.258 -0.256 -0.442
O 2.685 -0.594 2.455
H -0.218 -2.115 -1.572
H 1.339 -1.245 0.614
SMILES: O=[N+]([O-])/C=C/c1ccco1

11
C4H5BrO
H -0.381 0.687 2.785
Br -2.549 0.413 1.555
H 1.244 0.410 1.012
H -1.171 0.177 -0.929
C -0.678 0.498 1.766
O 0.794 0.654 -1.579
H 0.328 -1.289 -2.302
H 1.613 -1.212 -0.988
C -0.133 0.087 -0.640
C 0.190 0.339 0.772
C 0.744 -0.763 -1.452
SMILES: Br/C=C\[C@@H]1CO1

13
C6H5BrS
H 1.552 0.846 2.749
H 3.255 -0.000 0.937
C -0.051 0.472 1.268
Br -3.023 -0.776 -2.983
H -0.542 -0.912 -2.618
C -1.354 -0.149 -0.794
S 1.430 -0.381 -0.631
C 2.186 0.079 0.836
C -0.136 0.007 -0.021
C 1.280 0.513 1.760
H -2.271 0.136 -0.292
C -1.406 -0.607 -2.046
H -0.920 0.771 1.836
SMILES: Br/C=C/c1cccs1